## Calculated binding of pairs of molecules (isolated molecules, best geometry found, against the relaxed molecules far apart, machine-learned potential, ±0.1 kcal/mol)

{"pair": "C=C/C=C(/C)F with acetone (CC(C)=O)", "binding_energy_kcal_per_mol": 5.2}
{"pair": "ClC[C@@H]1CO1 with aniline (Nc1ccccc1)", "binding_energy_kcal_per_mol": 6.4}
{"pair": "ethane (CC) with fluoroform (FC(F)F)", "binding_energy_kcal_per_mol": 1.3}
{"pair": "[C-]#[N+]COC with c1cnc[nH]1", "binding_energy_kcal_per_mol": 6.6}
{"pair": "C=C(C)[SiH3] with hydrogen bromide (Br)", "binding_energy_kcal_per_mol": 3.3}
{"pair": "C/C=C/CF with hydrogen bromide (Br)", "binding_energy_kcal_per_mol": 4.1}
{"pair": "C#CCC1=CC1 with acetonitrile (CC#N)", "binding_energy_kcal_per_mol": 4.0}
{"pair": "ammonium ([NH4+]) with isobutane (CC(C)C)", "binding_energy_kcal_per_mol": 8.7}
{"pair": "NCO[SiH3] with thiophene (c1ccsc1)", "binding_energy_kcal_per_mol": 4.1}
{"pair": "COCO with hydrogen chloride (Cl)", "binding_energy_kcal_per_mol": 7.3}
{"pair": "acetylene (C#C) with acetic acid (CC(=O)O)", "binding_energy_kcal_per_mol": 4.7}
{"pair": "O=C(S)CCl with benzene (c1ccccc1)", "binding_energy_kcal_per_mol": 5.4}

23
C=C/C=C(/C)F and CC(C)=O, binding energy 5.2 kcal/mol
C -1.5673 0.7681 -2.4814
C -0.6477 -0.0924 -2.0256
C 0.5885 0.3231 -1.3897
C 1.4885 -0.5155 -0.8686
C 2.7573 -0.1967 -0.1769
F 1.2515 -1.8457 -0.9281
H -2.4762 0.4218 -2.9495
H -1.4219 1.8375 -2.4011
H -0.8156 -1.1574 -2.1233
H 0.8046 1.3802 -1.3168
H 3.5898 -0.7024 -0.6653
H 2.7039 -0.5289 0.8595
H 2.9301 0.8756 -0.1892
C -0.9296 -1.3436 1.6023
C -0.3278 0.0036 1.9042
C -1.1940 1.2010 1.6112
O 0.7898 0.1187 2.3615
H -0.2389 -2.1341 1.8776
H -1.8694 -1.4607 2.1429
H -1.1582 -1.4079 0.5380
H -1.5257 1.1735 0.5728
H -0.6447 2.1162 1.8085
H -2.0868 1.1660 2.2369

24
ClC[C@@H]1CO1 and Nc1ccccc1, binding energy 6.4 kcal/mol
Cl 0.3914 0.1464 -3.5062
C 0.6299 0.2531 -1.7386
C 0.4831 1.6802 -1.3118
C 1.6346 2.5753 -1.3217
O 1.1427 2.0253 -0.0900
H -0.1119 -0.3884 -1.2726
H 1.6288 -0.1101 -1.5135
H -0.5077 2.1052 -1.4203
H 2.5941 2.1877 -1.6395
H 1.4846 3.6402 -1.4326
N 1.3167 -0.2594 2.0277
C 0.1151 -0.7191 1.4863
C -0.9646 0.1579 1.3422
C -2.1661 -0.2893 0.8104
C -2.3228 -1.6180 0.4235
C -1.2570 -2.4964 0.5853
C -0.0484 -2.0543 1.1107
H 2.0945 -0.8764 1.8597
H 1.5375 0.6814 1.7368
H -0.8461 1.1915 1.6386
H -2.9873 0.4058 0.6998
H -3.2595 -1.9619 0.0102
H -1.3609 -3.5326 0.2945
H 0.7792 -2.7439 1.2211

13
CC and FC(F)F, binding energy 1.3 kcal/mol
C 1.3232 0.2570 -0.4701
C 1.4718 0.3096 1.0439
H 2.2733 0.4433 -0.9682
H 0.9696 -0.7213 -0.7952
H 0.6187 1.0105 -0.8231
H 0.5171 0.1431 1.5403
H 1.8509 1.2778 1.3666
H 2.1651 -0.4527 1.3953
F -3.3159 -0.9517 -1.0122
C -2.1962 -0.4437 -0.5040
F -2.4938 0.6970 0.1136
F -1.7198 -1.2973 0.3993
H -1.4640 -0.2716 -1.2862